Electron affinities of radicals (computed, gas phase, 298.15 K, ±0.5 kcal/mol)

radical	anion	electron affinity (kcal/mol)
N[C](N)C(=O)OCS	N[C-](N)C(=O)OCS	23.1
CSCC#CC[NH]	CSCC#CC[NH-]	27.2
[NH]C(N)C(=O)OCS	[NH-]C(N)C(=O)OCS	38.3
C#CCC1CN1NC([CH2])=O	C#CCC1CN1NC([CH2-])=O	44.1
O=C(F)[CH]C1CCC1	O=C(F)[CH-]C1CCC1	48.7
CC#CC(O)[CH]C=O	CC#CC(O)[CH-]C=O	54.3
C#CCC1CN1[N]C(C)=O	C#CCC1CN1[N-]C(C)=O	54.6
[CH2]C(=O)Oc1ccncc1OC	[CH2-]C(=O)Oc1ccncc1OC	56.5
CC#CC([O])CC=O	CC#CC([O-])CC=O	59.8
NC(N)C(=O)OC[S]	NC(N)C(=O)OC[S-]	61.1
[C]#CCC1CN1NC(C)=O	[C-]#CCC1CN1NC(C)=O	80.3